Molecules in contact (calculated, isolated molecules, best geometry found, against the relaxed molecules far apart, ±0.4 kJ/mol)

| pair | binding energy (kJ/mol) | closest contact |
| --- | --- | --- |
| pyridine, c1ccncc1 with hydrazine, NN | 22.0 | N···H 2.20 Å |

17
c1ccncc1 and NN, binding energy 22.0 kJ/mol
C 0.837 -2.653 0.277
C 0.840 -1.520 1.079
C 0.363 -0.325 0.553
N -0.100 -0.209 -0.697
C -0.096 -1.306 -1.459
C 0.358 -2.544 -1.022
H 1.199 -3.598 0.655
H 1.202 -1.554 2.096
H 0.340 0.581 1.145
H -0.474 -1.187 -2.466
H 0.334 -3.395 -1.686
N -0.728 2.865 1.000
N -0.417 2.926 -0.401
H -0.398 3.724 1.417
H -1.728 2.820 1.157
H -0.386 1.969 -0.736
H -1.148 3.406 -0.912